Computed conformers (isolated molecules, atoms numbered as in the SMILES, hydrogens last, ±0.1 kcal/mol)

**CC(C)(C)[C@@H]1NCC[C@H]2[C@@H]1CC[C@@H]2NCc1ccccn1**

conformer,shape,ΔE (kcal/mol)
1,C1-C2-C5-N6 174°; C12-C13-N14-C15 -174°; C13-N14-C15-C16 86°; N14-C15-C16-C17 -145°; C2 on C5 equatorial; C13 on C9 equatorial; C11 on C10 axial,0.00
2,C1-C2-C5-N6 -66°; C12-C13-N14-C15 65°; C13-N14-C15-C16 -100°; N14-C15-C16-C17 -17°; C2 on C5 equatorial; C13 on C9 equatorial; C11 on C10 axial,0.27
3,C1-C2-C5-N6 51°; C12-C13-N14-C15 69°; C13-N14-C15-C16 55°; N14-C15-C16-C17 70°; C2 on C5 equatorial; C13 on C9 equatorial; C11 on C10 axial,1.47
4,C1-C2-C5-N6 -67°; C12-C13-N14-C15 159°; C13-N14-C15-C16 60°; N14-C15-C16-C17 80°; C2 on C5 equatorial; C13 on C9 equatorial; C11 on C10 axial,1.66
5,C1-C2-C5-N6 173°; C12-C13-N14-C15 -59°; C13-N14-C15-C16 -89°; N14-C15-C16-C17 -41°; C2 on C5 equatorial; C13 on C9 equatorial; C11 on C10 axial,1.66

**CC#C[C@@H]1C(=O)NC(=O)[C@@H]1c1ccc(N)cc1**

conformer,shape,ΔE (kcal/mol)
1,C8-C10-C11-C12 108°; C13-C14-N15-H26 -157°,0.00
2,C8-C10-C11-C12 -60°; C13-C14-N15-H26 157°,0.00
3,C8-C10-C11-C12 -36°; C13-C14-N15-H26 -27°,0.29
4,C8-C10-C11-C12 148°; C13-C14-N15-H26 27°,0.37

**C[C@@H]1CCC[C@@H](C(F)(F)F)C[C@@H]1P(C)C**

conformer,shape,ΔE (kcal/mol)
1,C5-C6-C7-F8 58°; C11-C12-P13-C14 60°,0.00
2,C5-C6-C7-F8 -173°; C11-C12-P13-C14 173°,0.27
3,C5-C6-C7-F8 60°; C11-C12-P13-C14 56°,1.36
4,C5-C6-C7-F8 68°; C11-C12-P13-C14 68°,1.71
5,C5-C6-C7-F8 179°; C11-C12-P13-C14 168°,2.01

**C[C@@H]1CCC[C@@H](C(F)(F)F)C[C@H]1P(C)C**

conformer,shape,ΔE (kcal/mol)
1,C5-C6-C7-F8 67°; C11-C12-P13-C14 42°,0.00
2,C5-C6-C7-F8 64°; C11-C12-P13-C14 -161°,0.92
3,C5-C6-C7-F8 64°; C11-C12-P13-C14 83°,1.91
4,C5-C6-C7-F8 -180°; C11-C12-P13-C14 49°,1.97
5,C5-C6-C7-F8 60°; C11-C12-P13-C14 -57°,2.54

**C[C@@H]1CCC[C@H](C(F)(F)F)C[C@H]1P(C)C**

conformer,shape,ΔE (kcal/mol)
1,C5-C6-C7-F8 54°; C11-C12-P13-C14 -57°,0.00
2,C5-C6-C7-F8 175°; C11-C12-P13-C14 -61°,0.17
3,C5-C6-C7-F8 59°; C11-C12-P13-C14 47°,1.49
4,C5-C6-C7-F8 56°; C11-C12-P13-C14 -64°,2.30
5,C5-C6-C7-F8 -66°; C11-C12-P13-C14 -60°,2.39

**O=C(OC1CCOCC1)c1cc(CSC2CCCCCCC2)no1**

conformer,shape,ΔE (kcal/mol)
1,O1-C2-O3-C4 1°; C2-O3-C4-C5 -159°; O1-C2-C10-C11 -179°; C11-C12-C13-S14 59°; C12-C13-S14-C15 53°; O3 on C4 axial,0.00
2,O1-C2-O3-C4 -1°; C2-O3-C4-C5 -83°; O1-C2-C10-C11 178°; C11-C12-C13-S14 63°; C12-C13-S14-C15 64°; O3 on C4 axial,0.96
3,O1-C2-O3-C4 1°; C2-O3-C4-C5 -159°; O1-C2-C10-C11 0°; C11-C12-C13-S14 -65°; C12-C13-S14-C15 -60°; O3 on C4 axial,1.31
4,O1-C2-O3-C4 -1°; C2-O3-C4-C5 -83°; O1-C2-C10-C11 177°; C11-C12-C13-S14 59°; C12-C13-S14-C15 67°; O3 on C4 equatorial,3.38
5,O1-C2-O3-C4 -1°; C2-O3-C4-C5 -82°; O1-C2-C10-C11 175°; C11-C12-C13-S14 54°; C12-C13-S14-C15 173°; O3 on C4 axial,3.44